## Enthalpies of isomers (calculated, isolated molecules, 298.15 K, ±0.6 kcal/mol)

### C10H10N2O3

| isomer | enthalpy above the lowest of these (kcal/mol) |
| --- | --- |
| NC(=O)CC(=O)c1cccc(C(N)=O)c1 | 0.0 |
| NC(=O)CNC(=O)c1cccc(C=O)c1 | 10.1 |
| NC(=O)c1cccc(C(=O)NCC=O)c1 | 12.4 |
| NC(=O)C/C=C/c1cccc([N+](=O)[O-])c1 | 88.1 |
| C=Cc1cccc(C(=O)NC[N+](=O)[O-])c1 | 92.3 |
| C=CCNC(=O)c1cccc([N+](=O)[O-])c1 | 96.8 |

### C11H16N2O

| isomer | enthalpy above the lowest of these (kcal/mol) |
| --- | --- |
| O[C@H](c1cncnc1)C1CCCCC1 | 0.0 |
| OC[C@H]1CCCCCc2ncncc21 | 2.8 |
| c1ccc(NC[C@H]2NCCCO2)cc1 | 11.8 |
| C(=N\[C@H]1CCCOCC1)/c1ccc[nH]1 | 20.4 |
| N#C[C@H]1CCC[C@H]2CC[C@H](/C=N/O)[C@@H]21 | 32.5 |
| C=Cc1cc(N(C)C)cc(N(C)O)c1 | 59.6 |

### C11H16O2

| isomer | enthalpy above the lowest of these (kcal/mol) |
| --- | --- |
| CC(C)[C@@H]1C=C[C@H](CC(=O)O)C=C1 | 0.0 |
| COC(Cc1ccc(C)cc1)OC | 13.5 |
| COC(CCc1ccccc1)OC | 15.3 |
| CCOc1c(CC)cccc1OC | 16.4 |
| C#C[C@H]1C[C@H](C)CC[C@H]1OC(C)=O | 19.5 |
| C=C(C)[C@H]1COC(=O)[C@@H]1C1CCC1 | 20.3 |
| C=C[C@@H](C[C@@H](C=C)C(=C)C)C(=O)O | 23.8 |
| C=C/C=C(\C(=O)C(C)=O)C(C)(C)C | 26.5 |
| C=CC[C@H](C=C)OC(=O)CC(=C)C | 30.9 |
| C#CCCOC(=O)/C=C/C(C)(C)C | 39.5 |
| C=C[C@H](OC/C=C/C=O)C1CCC1 | 59.4 |
| C=CO[C@H](/C=C/C1CCC1)[C@@H]1CO1 | 82.2 |

### C7H7N3O3

| isomer | enthalpy above the lowest of these (kcal/mol) |
| --- | --- |
| COC(=O)c1ccnc(C(N)=O)n1 | 0.0 |
| CC(=O)COC(=O)c1cnncn1 | 43.0 |

### C11H17FN4O3S

| isomer | enthalpy above the lowest of these (kcal/mol) |
| --- | --- |
| N#C[C@]1(CN)CCC[C@H](S)[C@@]1(F)NC(=O)[C@H](O)/C=N/O | 0.0 |
| CCN(C1(F)CCCC1)S(=O)(=O)c1c[nH]nc1/C=N/O | 28.6 |
| O/N=C/[C@H]1CCCC[C@@H]1[C@@H](F)c1c(NO)nsc1NO | 74.3 |

### C15H16BrN3

| isomer | enthalpy above the lowest of these (kcal/mol) |
| --- | --- |
| CC(C)(C)/C(=N/c1ccnnc1)c1ccccc1Br | 0.0 |
| Cc1ccc(N(C)C)c(/N=N/c2ccc(Br)cc2)c1 | 6.1 |